**Bond dissociation enthalpies, computed (gas phase, 298.15 K, ±0.4 kcal/mol)**

CCC(O)Br:

bond: radicals formed | bond dissociation enthalpy (kcal/mol)
- C-Br: CC[CH]O + bromine atom, [Br] | 70.5
- C-C: methyl radical, [CH3] + [CH2]C(O)Br | 88.5
- C-C: ethyl radical, [CH2]C + O[CH]Br | 88.5
- C-H: CC[C](O)Br + hydrogen atom, [H] | 95.1
- C-H: C[CH]C(O)Br + hydrogen atom, [H] | 96.2
- C-O: CC[CH]Br + hydroxyl radical, [OH] | 96.9
- C-H: [CH2]CC(O)Br + hydrogen atom, [H] | 101.6
- O-H: CCC([O])Br + hydrogen atom, [H] | 105.8

C=CC(C)CCF:

- C-C: C=C[CH]C + [CH2]CF | 74.9
- C-C: C=C[CH]CCF + methyl radical, [CH3] | 75.3
- C-H: C=C[C](C)CCF + hydrogen atom, [H] | 84.2
- C-C: [CH2]C(C)C=C + [CH2]F | 92.7
- C-C: vinyl radical, [CH]=C + C[CH]CCF | 99.5
- C-H: C=CC(C)C[CH]F + hydrogen atom, [H] | 100.0
- C-H: C=CC(C)[CH]CF + hydrogen atom, [H] | 100.4
- C-H: [CH2]C(C=C)CCF + hydrogen atom, [H] | 102.0
- C-H: C=[C]C(C)CCF + hydrogen atom, [H] | 107.9
- C-H: [CH]=CC(C)CCF + hydrogen atom, [H] | 111.4
- C-F: [CH2]CC(C)C=C + fluorine atom, [F] | 113.2